Conformers of CC(C)[C@H]1C[C@H]([C@H](C)CCN)CCN(C(=O)O)[C@@H]2OCS[C@@H]12, computed (gas phase, atoms numbered as in the SMILES, hydrogens last, machine-learned potential, ±0.4 kJ/mol)

| conformer | shape | relative energy (kJ/mol) |
| --- | --- | --- |
| 1 | C1-C2-C4-C5 -39°; C5-C6-C7-C8 -176°; C6-C7-C9-C10 -159°; C7-C9-C10-N11 67°; C9-C10-N11-H42 -77° | 0.0 |
| 2 | C1-C2-C4-C5 86°; C5-C6-C7-C8 -178°; C6-C7-C9-C10 66°; C7-C9-C10-N11 180°; C9-C10-N11-H42 -58° | 7.9 |
| 3 | C1-C2-C4-C5 -179°; C5-C6-C7-C8 177°; C6-C7-C9-C10 -162°; C7-C9-C10-N11 68°; C9-C10-N11-H42 -61° | 12.9 |
| 4 | C1-C2-C4-C5 -60°; C5-C6-C7-C8 -66°; C6-C7-C9-C10 -154°; C7-C9-C10-N11 65°; C9-C10-N11-H42 66° | 14.6 |
| 5 | C1-C2-C4-C5 87°; C5-C6-C7-C8 -160°; C6-C7-C9-C10 -73°; C7-C9-C10-N11 -173°; C9-C10-N11-H42 179° | 14.9 |